**Conformers (computed, isolated molecules, atoms numbered as in the SMILES, hydrogens last, machine-learned potential, ±0.4 kJ/mol)**

CC(=O)NC[P@](C)c1cc(CCl)c2c(P(C)C)ccc(Cl)c2c1C

conformer: shape | ΔE (kJ/mol)
- 1: C1-C2-N4-C5 167°; C2-N4-C5-P6 -71°; N4-C5-P6-C7 97°; C5-P6-C8-C9 107°; C9-C10-C11-Cl12 -116° | 0.0
- 2: C1-C2-N4-C5 174°; C2-N4-C5-P6 -126°; N4-C5-P6-C7 -179°; C5-P6-C8-C9 -5°; C9-C10-C11-Cl12 -99° | 5.9
- 3: C1-C2-N4-C5 177°; C2-N4-C5-P6 -88°; N4-C5-P6-C7 -82°; C5-P6-C8-C9 110°; C9-C10-C11-Cl12 -115° | 9.8
- 4: C1-C2-N4-C5 -176°; C2-N4-C5-P6 104°; N4-C5-P6-C7 173°; C5-P6-C8-C9 1°; C9-C10-C11-Cl12 -74° | 9.8
- 5: C1-C2-N4-C5 -177°; C2-N4-C5-P6 122°; N4-C5-P6-C7 52°; C5-P6-C8-C9 -26°; C9-C10-C11-Cl12 -107° | 9.8

CC(=O)NC[P@](C)c1ccncn1

- 1: C1-C2-N4-C5 178°; C2-N4-C5-P6 -98°; N4-C5-P6-C7 48°; C5-P6-C8-C9 168° | 0.0
- 2: C1-C2-N4-C5 -175°; C2-N4-C5-P6 108°; N4-C5-P6-C7 179°; C5-P6-C8-C9 142°; hydrogen bond N4-H···N13 2.30 Å | 4.8
- 3: C1-C2-N4-C5 178°; C2-N4-C5-P6 92°; N4-C5-P6-C7 -88°; C5-P6-C8-C9 128° | 10.6
- 4: C1-C2-N4-C5 180°; C2-N4-C5-P6 -124°; N4-C5-P6-C7 -171°; C5-P6-C8-C9 -17° | 10.7
- 5: C1-C2-N4-C5 -9°; C2-N4-C5-P6 -101°; N4-C5-P6-C7 47°; C5-P6-C8-C9 167° | 17.6

CC(=O)NC[P@](C)c1cnc(N)[nH]1

- 1: C1-C2-N4-C5 177°; C2-N4-C5-P6 -108°; N4-C5-P6-C7 166°; C5-P6-C8-C9 -154°; N10-C11-N12-H24 147°; hydrogen bond N13-H···O3 1.96 Å | 0.0
- 2: C1-C2-N4-C5 178°; C2-N4-C5-P6 -109°; N4-C5-P6-C7 167°; C5-P6-C8-C9 -155°; N10-C11-N12-H24 19°; hydrogen bond N13-H···O3 1.96 Å | 0.1
- 3: C1-C2-N4-C5 -176°; C2-N4-C5-P6 101°; N4-C5-P6-C7 59°; C5-P6-C8-C9 137°; N10-C11-N12-H24 -144°; hydrogen bond N13-H···O3 2.05 Å | 8.9
- 4: C1-C2-N4-C5 175°; C2-N4-C5-P6 -102°; N4-C5-P6-C7 51°; C5-P6-C8-C9 78°; N10-C11-N12-H24 10° | 11.9